Bond dissociation enthalpies of NN1CC(Br)CC1=O, calculated (isolated molecules, 298.15 K, machine-learned potential, ±0.02 eV)

bond: radicals formed, bond dissociation enthalpy (eV)
N-N: [NH2] + O=C1CC(Br)C[N]1, 3.301
C-Br: NN1C[CH]CC1=O + [Br], 2.955
N-H: [NH]N1CC(Br)CC1=O + [H], 3.596
C-H: NN1[CH]C(Br)CC1=O + [H], 3.845
C-H: NN1C[C](Br)CC1=O + [H], 4.214
C-H: NN1CC(Br)[CH]C1=O + [H], 4.065